**Electron affinities of radicals, computed (isolated molecules, 298.15 K, from a machine-learned potential, ±0.02 eV)**

radical: anion; electron affinity (eV)
O=C1OC(C2CC2)C[C]1c1ccccc1: O=C1OC(C2CC2)C[C-]1c1ccccc1; 2.078
C#CC(O)=CC(=O)[CH]Br: C#CC(O)=CC(=O)[CH-]Br; 2.718
C#CC([O])=CC(=O)CBr: C#CC([O-])=CC(=O)CBr; 3.466
[C]#CC(O)=CC(=O)CBr: [C-]#CC(O)=CC(=O)CBr; 4.128